Calculated electron affinities of radicals (isolated molecules, 298.15 K, ±0.5 kcal/mol)

radical	anion	electron affinity (kcal/mol)
CP(C)[N]CC(=O)O	CP(C)[N-]CC(=O)O	53.4
CP(C)N[CH]C(=O)O	CP(C)N[CH-]C(=O)O	31.9
CSCC(C)OC(=O)[CH]C1CO1	CSCC(C)OC(=O)[CH-]C1CO1	51.2
CC(=O)[N]c1c[nH]c2cc(S)ccc12	CC(=O)[N-]c1c[nH]c2cc(S)ccc12	56.5
CC(=O)NC1=C[N]c2cc(S)ccc21	CC(=O)Nc1c[n-]c2cc(S)ccc12	62.7
CC(=O)Nc1c[nH]c2cc([S])ccc12	CC(=O)Nc1c[nH]c2cc([S-])ccc12	53.4
O=C([CH]O)C(O)c1ccncc1	O=C([CH-]O)C(O)c1ccncc1	50.2
[O]CC(=O)C(O)c1ccncc1	O=C(C[O-])C(O)c1ccncc1	70.6
O=C(CO)[C](O)c1ccncc1	O=C(CO)[C-](O)c1ccncc1	57.3
[O]C(C(=O)CO)c1ccncc1	O=C(CO)C([O-])c1ccncc1	74.4